## Enthalpies of isomers of C11H22OSSi, calculated (isolated molecules, 298.15 K, ±0.01 eV)

isomer	relative enthalpy (eV)
C=C[C@H](C[C@@H](C=C)[Si](C)(C)C)[S@](C)=O	0.000
C=C[C@H](C[C@@H](C=C)[Si](C)(C)C)[S@@](C)=O	0.005
C=C[C@@H](C[C@@H](C=C)[S@@](C)=O)[Si](C)(C)C	0.031
C=C[C@@H](C[C@@H](C=C)[S@](C)=O)[Si](C)(C)C	0.053